Bond dissociation enthalpy by substituent, calculated (isolated molecules, 298.15 K, from a machine-learned potential, ±0.5 kcal/mol)

| substituent | molecule | product | bond dissociation enthalpy (kcal/mol) |
| --- | --- | --- | --- |
| methoxy | CON1CCN(C(N)=O)CC1 | CON1C[CH]N(C(N)=O)CC1 + [H] | 92.2 |
| chloro | NC(=O)N1CCN(Cl)CC1 | NC(=O)N1[CH]CN(Cl)CC1 + [H] | 92.6 |
| H | NC(=O)N1CCNCC1 | NC(=O)N1[CH]CNCC1 + [H] | 92.7 |
| ethynyl | C#CN1CCN(C(N)=O)CC1 | C#CN1C[CH]N(C(N)=O)CC1 + [H] | 92.8 |
| carboxy | NC(=O)N1CCN(C(=O)O)CC1 | NC(=O)N1[CH]CN(C(=O)O)CC1 + [H] | 93.2 |
| cyano | N#CN1CCN(C(N)=O)CC1 | N#CN1C[CH]N(C(N)=O)CC1 + [H] | 93.2 |
| bromo | NC(=O)N1CCN(Br)CC1 | NC(=O)N1[CH]CN(Br)CC1 + [H] | 93.2 |
| carbamoyl | NC(=O)N1CCN(C(N)=O)CC1 | NC(=O)N1[CH]CN(C(N)=O)CC1 + [H] | 93.3 |
| isopropyl | CC(C)N1CCN(C(N)=O)CC1 | CC(C)N1C[CH]N(C(N)=O)CC1 + [H] | 93.3 |
| aminomethyl | NCN1CCN(C(N)=O)CC1 | NCN1C[CH]N(C(N)=O)CC1 + [H] | 93.3 |
| methyl | CN1CCN(C(N)=O)CC1 | CN1C[CH]N(C(N)=O)CC1 + [H] | 93.3 |
| nitro | NC(=O)N1CCN([N+](=O)[O-])CC1 | NC(=O)N1[CH]CN([N+](=O)[O-])CC1 + [H] | 93.9 |
| methylsulfonyl | CS(=O)(=O)N1CCN(C(N)=O)CC1 | CS(=O)(=O)N1C[CH]N(C(N)=O)CC1 + [H] | 93.9 |
| acetoxy | CC(=O)ON1CCN(C(N)=O)CC1 | CC(=O)ON1C[CH]N(C(N)=O)CC1 + [H] | 94.0 |
| phenyl | NC(=O)N1CCN(c2ccccc2)CC1 | NC(=O)N1[CH]CN(c2ccccc2)CC1 + [H] | 94.1 |
| acetamido | CC(=O)NN1CCN(C(N)=O)CC1 | CC(=O)NN1C[CH]N(C(N)=O)CC1 + [H] | 94.3 |
| cyclopropyl | NC(=O)N1CCN(C2CC2)CC1 | NC(=O)N1[CH]CN(C2CC2)CC1 + [H] | 94.5 |
| trifluoromethyl | NC(=O)N1CCN(C(F)(F)F)CC1 | NC(=O)N1[CH]CN(C(F)(F)F)CC1 + [H] | 94.6 |
| hydroxymethyl | NC(=O)N1CCN(CO)CC1 | NC(=O)N1[CH]CN(CO)CC1 + [H] | 94.6 |
| amino | NC(=O)N1CCN(N)CC1 | NC(=O)N1[CH]CN(N)CC1 + [H] | 94.7 |

| substituent | molecule | product | bond dissociation enthalpy (kcal/mol) |
| --- | --- | --- | --- |
| bromo | NC(=O)CC(N)CBr | N[C](CBr)CC(N)=O + [H] | 84.2 |
| dimethylamino | CN(C)CC(N)CC(N)=O | CN(C)C[C](N)CC(N)=O + [H] | 88.5 |
| chloro | NC(=O)CC(N)CCl | N[C](CCl)CC(N)=O + [H] | 88.5 |
| tert-butyl | CC(C)(C)CC(N)CC(N)=O | CC(C)(C)C[C](N)CC(N)=O + [H] | 89.3 |
| methylthio | CSCC(N)CC(N)=O | CSC[C](N)CC(N)=O + [H] | 90.4 |
| amino | NCC(N)CC(N)=O | NC[C](N)CC(N)=O + [H] | 90.6 |
| acetamido | CC(=O)NCC(N)CC(N)=O | CC(=O)NC[C](N)CC(N)=O + [H] | 90.7 |
| carbamoyl | NC(=O)CC(N)CC(N)=O | N[C](CC(N)=O)CC(N)=O + [H] | 90.7 |
| mercapto | NC(=O)CC(N)CS | N[C](CS)CC(N)=O + [H] | 90.9 |
| cyclopropyl | NC(=O)CC(N)CC1CC1 | N[C](CC(N)=O)CC1CC1 + [H] | 91.0 |
| trifluoromethyl | NC(=O)CC(N)CC(F)(F)F | N[C](CC(N)=O)CC(F)(F)F + [H] | 91.0 |
| H | CC(N)CC(N)=O | C[C](N)CC(N)=O + [H] | 91.1 |
| methoxycarbonyl | COC(=O)CC(N)CC(N)=O | COC(=O)C[C](N)CC(N)=O + [H] | 91.1 |
| aminomethyl | NCCC(N)CC(N)=O | NCC[C](N)CC(N)=O + [H] | 91.2 |
| acetyl | CC(=O)CC(N)CC(N)=O | CC(=O)C[C](N)CC(N)=O + [H] | 91.2 |
| cyano | N#CCC(N)CC(N)=O | N#CC[C](N)CC(N)=O + [H] | 91.5 |
| fluoro | NC(=O)CC(N)CF | N[C](CF)CC(N)=O + [H] | 91.5 |
| carboxy | NC(=O)CC(N)CC(=O)O | N[C](CC(N)=O)CC(=O)O + [H] | 91.6 |
| hydroxy | NC(=O)CC(N)CO | N[C](CO)CC(N)=O + [H] | 91.8 |
| benzyl | NC(=O)CC(N)CCc1ccccc1 | N[C](CCc1ccccc1)CC(N)=O + [H] | 91.9 |